Electron affinities of radicals, computed (isolated molecules, 298.15 K, machine-learned potential, ±0.4 kcal/mol)

radical: anion | electron affinity (kcal/mol)
[NH]NC1COSC1: [NH-]NC1COSC1 | 10.5
N[N]C1COSC1: N[N-]C1COSC1 | 13.4